# Computed bond strengths (gas phase, 298.15 K, ±2 kJ/mol)

## C=CC(C)C[N+](=O)[O-]

bond: radicals formed; bond dissociation enthalpy (kJ/mol)
C-C: [CH]=C + C[CH]C[N+](=O)[O-]; 414
C-C: C=C[CH]C[N+](=O)[O-] + [CH3]; 320
C-C: C=C[CH]C + [CH2][N+](=O)[O-]; 314
C-H: [CH]=CC(C)C[N+](=O)[O-] + [H]; 468
C-H: C=[C]C(C)C[N+](=O)[O-] + [H]; 454
C-H: C=C[C](C)C[N+](=O)[O-] + [H]; 352
C-H: [CH2]C(C=C)C[N+](=O)[O-] + [H]; 428
C-H: C=CC(C)[CH][N+](=O)[O-] + [H]; 409
C-N: [CH2]C(C)C=C + O=[N+][O-]; 262

## CNc1nscc1Cl

C-N: [CH3] + [NH]c1nscc1Cl; 323
C-N: C[NH] + Clc1[c]nsc1; 445
C-Cl: CNc1[c]csn1 + [Cl]; 415
C-H: [CH2]Nc1nscc1Cl + [H]; 387
N-H: C[N]c1nscc1Cl + [H]; 387
C-H: CNc1ns[c]c1Cl + [H]; 492

## N#Cc1ccc(O)nn1

C-C: [C]#N + Oc1cc[c]nn1; 531
C-O: N#Cc1cc[c]nn1 + [OH]; 491
C-H: N#Cc1[c]cc(O)nn1 + [H]; 475
C-H: N#Cc1c[c]c(O)nn1 + [H]; 477
O-H: N#Cc1ccc([O])nn1 + [H]; 424

## COCC=NCC(N)=O

C-O: [CH3] + NC(=O)CN=CC[O]; 352
C-O: C[O] + [CH2]C=NCC(N)=O; 303
C-C: [CH2]OC + [CH]=NCC(N)=O; 363
C-N: COCC=[N] + [CH2]C(N)=O; 306
C-C: [CH2]N=CCOC + N[C]=O; 322
C-N: COCC=NC[C]=O + [NH2]; 426
C-H: [CH2]OCC=NCC(N)=O + [H]; 403
C-H: CO[CH]C=NCC(N)=O + [H]; 341
C-H: COC[C]=NCC(N)=O + [H]; 412
C-H: COCC=N[CH]C(N)=O + [H]; 351
N-H: COCC=NCC([NH])=O + [H]; 483

## CN(C)C1CCC1N

C-N: [CH3] + C[N]C1CCC1N; 327
C-N: C[N]C + NC1[CH]CC1; 350
C-N: CN(C)C1[CH]CC1 + [NH2]; 378
C-H: [CH2]N(C)C1CCC1N + [H]; 388
C-H: CN(C)[C]1CCC1N + [H]; 384
C-H: CN(C)C1[CH]CC1N + [H]; 427
C-H: CN(C)C1C[CH]C1N + [H]; 422
C-H: CN(C)C1CC[C]1N + [H]; 395
N-H: CN(C)C1CCC1[NH] + [H]; 417

## CP(C)COC(=O)CF

C-P: [CH3] + C[P]COC(=O)CF; 318
C-P: C[P]C + [CH2]OC(=O)CF; 300
C-O: [CH2]P(C)C + [O]C(=O)CF; 354
C-O: CP(C)C[O] + O=[C]CF; 385
C-C: CP(C)CO[C]=O + [CH2]F; 378
C-F: [CH2]C(=O)OCP(C)C + [F]; 436
C-H: [CH2]P(C)COC(=O)CF + [H]; 411
C-H: CP(C)[CH]OC(=O)CF + [H]; 400
C-H: CP(C)COC(=O)[CH]F + [H]; 392

## C#CCCSCC1CC1

C-C: [C]#C + [CH2]CSCC1CC1; 519
C-C: C#C[CH2] + [CH2]SCC1CC1; 299
C-S: C#CC[CH2] + [S]CC1CC1; 312
C-S: C#CCC[S] + [CH2]C1CC1; 299
C-C: C#CCCS[CH2] + [CH]1CC1; 382
C-H: [C]#CCCSCC1CC1 + [H]; 558
C-H: C#C[CH]CSCC1CC1 + [H]; 373
C-H: C#CC[CH]SCC1CC1 + [H]; 396
C-H: C#CCCS[CH]C1CC1 + [H]; 384
C-H: C#CCCSC[C]1CC1 + [H]; 447
C-H: C#CCCSCC1[CH]C1 + [H]; 455

## O=C(O)C1CC1B(O)O

C-O: O=[C]C1CC1B(O)O + [OH]; 465
C-C: O=[C]O + OB(O)C1[CH]C1; 441
C-B: O=C(O)C1[CH]C1 + O[B]O; 489
B-O: O=C(O)C1CC1[B]O + [OH]; 629
O-H: [O]C(=O)C1CC1B(O)O + [H]; 466
C-H: O=C(O)[C]1CC1B(O)O + [H]; 451
C-H: O=C(O)C1[CH]C1B(O)O + [H]; 466
C-H: O=C(O)C1C[C]1B(O)O + [H]; 444
O-H: [O]B(O)C1CC1C(=O)O + [H]; 488